## Isomers of C11H14ClN (computed, gas phase, 298.15 K, from a machine-learned potential, ±0.2 kcal/mol)

isomer,enthalpy above the lowest of these (kcal/mol)
Cl[C@@H]1CC[C@H](c2ccncc2)CC1,0.0
Cl[C@@H]1CC[C@@H](c2ccncc2)CC1,0.1